## Reaction thermochemistry, calculated (isolated molecules, 298.15 K, machine-learned potential, ±0.8 kcal/mol)

reaction	ΔH (kcal/mol)
NCC=Cc1cccc([N+](=O)[O-])c1 + O (water) = NCCC(O)c1cccc([N+](=O)[O-])c1	-11.0
NCC=Cc1cccc([N+](=O)[O-])c1 + 3 [H][H] (hydrogen) = NCC=Cc1cccc(N)c1 + 2 O (water)	-109.1
NCC=Cc1cccc([N+](=O)[O-])c1 + ClCl (chlorine) = NCC=Cc1cc([N+](=O)[O-])ccc1Cl + Cl (hydrogen chloride)	-28.1
NCC=Cc1cccc([N+](=O)[O-])c1 + Br (hydrogen bromide) = NCC(Br)Cc1cccc([N+](=O)[O-])c1	-17.0
NCCC=Cc1cccc(Br)c1 + ClCl (chlorine) = NCCC=Cc1cccc(Br)c1Cl + Cl (hydrogen chloride)	-26.4
NCCC=Cc1cccc(Br)c1 + Cl (hydrogen chloride) = NCCC(Cl)Cc1cccc(Br)c1	-13.2
NCCC=Cc1cccc(Br)c1 + ClCl (chlorine) = NCCC=Cc1cc(Cl)cc(Br)c1 + Cl (hydrogen chloride)	-28.8
NCCC=Cc1cccc(Br)c1 + [H][H] (hydrogen) = NCCCCc1cccc(Br)c1	-25.3
NCCC=Cc1cccc(C(N)=O)c1 + [H][H] (hydrogen) = NCCCCc1cccc(C(N)=O)c1	-24.1
NCCC=Cc1cccc(C(N)=O)c1 + C=CC=C (1,3-butadiene) = NCCC1CC=CCC1c1cccc(C(N)=O)c1	-35.2
NCCC=Cc1cccc(C(N)=O)c1 + Br (hydrogen bromide) = NCCCC(Br)c1cccc(C(N)=O)c1	-13.1
NCCC=Cc1cccc(C(N)=O)c1 + ClCl (chlorine) = NCCC=Cc1cccc(C(N)=O)c1Cl + Cl (hydrogen chloride)	-24.5